Geometry of C/C=C\[C@H]1C[C@H]1OC(C)=O, C8H12O2 (calculated, isolated molecules, Å, at the energy minimum):

Rotational constants (GHz): 1.568, 1.216, 0.854

22
C8H12O2
H 3.3467 -1.1255 1.0499
O 0.9544 1.0876 0.8820
C 1.7830 0.1426 0.3794
C 2.5559 -0.5204 1.4780
H -1.5579 -2.4151 0.2619
H 1.8781 -1.1530 2.0493
H -1.6801 -2.2772 -2.3009
H 0.6257 2.1847 -0.8716
C -0.9008 -1.7624 -1.7373
C -1.1822 0.9615 -0.3789
H -1.3378 2.0824 1.5227
C 0.1034 1.6804 -0.0733
H -0.6522 -0.8343 -2.2444
C -1.1714 2.2187 0.4639
H -1.7322 -0.3157 1.3208
C -1.4424 -0.3436 0.2770
C -1.3289 -1.5319 -0.3238
H -1.5257 1.0638 -1.3984
H -0.0119 -2.3933 -1.7620
O 1.8660 -0.1106 -0.7928
H -1.5553 3.1355 0.0447
H 2.9656 0.2257 2.1540